## Electron affinities of radicals, calculated (gas phase, 298.15 K, machine-learned potential, ±0.02 eV)

radical: anion, electron affinity (eV)
- CC(=O)[CH]BCCCl: CC(=O)[CH-]BCCCl, 3.007
- CSc1ccc([S])nc1: CSc1ccc([S-])nc1, 2.696
- [C]#CC(SC)n1cc(C(Br)=NO)cn1: [C-]#CC(SC)n1cc(C(Br)=NO)cn1, 3.917
- C#CC(SC)n1cc(C(Br)=N[O])cn1: C#CC(SC)n1cc(C(Br)=N[O-])cn1, 2.511
- C=CC=C([NH])C(=O)c1ccncc1: C=CC=C([NH-])C(=O)c1ccncc1, 2.074
- CCC[N]c1cccc(C(N)=O)c1: CCC[N-]c1cccc(C(N)=O)c1, 1.960
- CCCNc1cccc(C([NH])=O)c1: CCCNc1cccc(C([NH-])=O)c1, 2.954
- COC(=O)c1ccnc(C([O])=O)c1: COC(=O)c1ccnc(C(=O)[O-])c1, 3.710
- CCC([O])(C#N)NC(C)=O: CCC([O-])(C#N)NC(C)=O, 3.556
- CCC(O)(C#N)[N]C(C)=O: CCC(O)(C#N)[N-]C(C)=O, 3.828
- [CH2]C(=O)NC(O)(C#N)CC: [CH2-]C(=O)NC(O)(C#N)CC, 2.458